**Isomers (computed, gas phase, 298.15 K)**

C7H6BrNO2 (±0.5 kcal/mol):

| isomer | enthalpy above the lowest of these (kcal/mol) |
| --- | --- |
| Nc1ccc(Br)c(C(=O)O)c1 | 0.0 |
| CC(=O)Oc1ncccc1Br | 10.3 |
| COC(=O)c1ncccc1Br | 19.6 |
| O=C(O)N(Br)c1ccccc1 | 21.6 |
| O=[N+]([O-])c1cccc(CBr)c1 | 72.3 |
| O=[N+]([O-])Cc1cccc(Br)c1 | 73.9 |

C5H6BNO2 (±0.19 kcal/mol):

| isomer | enthalpy above the lowest of these (kcal/mol) |
| --- | --- |
| N#C/C=C/C=C/B(O)O | 0.0 |
| N#C/C=C\C=C\B(O)O | 0.0 |
| N#C/C=C\C=C/B(O)O | 0.9 |
| N#C/C=C/C=C\B(O)O | 1.2 |

C4H7N3 (±0.3 kcal/mol):

| isomer | enthalpy above the lowest of these (kcal/mol) |
| --- | --- |
| Cc1c[nH]c(N)n1 | 0.0 |
| CCc1ncn[nH]1 | 8.8 |
| CNc1ncc[nH]1 | 10.9 |
| Cc1cc(N)[nH]n1 | 14.9 |
| CNc1cnc[nH]1 | 15.8 |
| N#CCC(=N)CN | 21.0 |
| CCn1cnnc1 | 21.8 |
| CCc1c[nH]nn1 | 27.2 |
| N#CC/C=N/CN | 27.4 |
| CCc1cnn[nH]1 | 27.7 |
| CC/C=C\N=[N+]=[N-] | 57.9 |
| C=C(C)CN=[N+]=[N-] | 59.0 |